Calculated acidities of C#CCCN=C(COC(F)(F)F)OC (gas phase, 298.15 K, from a machine-learned potential, ±0.6 kcal/mol)

ion formed                 atom  deprotonation enthalpy (kcal/mol)
[C-]#CCCN=C(COC(F)(F)F)OC  C     369.2